# Conformers (calculated, gas phase, atoms numbered as in the SMILES, hydrogens last, from a machine-learned potential, ±0.1 kcal/mol)

## Cc1cnc(C(F)(F)CC(=O)O)nc1

| conformer | shape | energy above the lowest (kcal/mol) |
| --- | --- | --- |
| 1 | N4-C5-C6-F7 159°; C5-C6-C9-C10 60°; C6-C9-C10-O11 -12°; C9-C10-O12-H21 179° | 0.00 |
| 2 | N4-C5-C6-F7 156°; C5-C6-C9-C10 59°; C6-C9-C10-O11 -7°; C9-C10-O12-H21 179° | 0.01 |
| 3 | N4-C5-C6-F7 -168°; C5-C6-C9-C10 -72°; C6-C9-C10-O11 -136°; C9-C10-O12-H21 -179° | 1.12 |
| 4 | N4-C5-C6-F7 -110°; C5-C6-C9-C10 -79°; C6-C9-C10-O11 -114°; C9-C10-O12-H21 -5°; hydrogen bond O12-H···N4 1.81 Å | 1.79 |
| 5 | N4-C5-C6-F7 -121°; C5-C6-C9-C10 176°; C6-C9-C10-O11 -98°; C9-C10-O12-H21 -179° | 2.41 |

## NNc1ccnc(OCF)n1

| conformer | shape | energy above the lowest (kcal/mol) |
| --- | --- | --- |
| 1 | H12-N1-N2-C3 81°; N1-N2-C3-C4 169°; N6-C7-O8-C9 -5°; C7-O8-C9-F10 -80° | 0.00 |
| 2 | H12-N1-N2-C3 32°; N1-N2-C3-C4 -167°; N6-C7-O8-C9 179°; C7-O8-C9-F10 -78° | 0.77 |
| 3 | H12-N1-N2-C3 -139°; N1-N2-C3-C4 17°; N6-C7-O8-C9 -5°; C7-O8-C9-F10 -80° | 0.91 |
| 4 | H12-N1-N2-C3 -33°; N1-N2-C3-C4 169°; N6-C7-O8-C9 0°; C7-O8-C9-F10 -179° | 1.35 |
| 5 | H12-N1-N2-C3 -101°; N1-N2-C3-C4 -17°; N6-C7-O8-C9 179°; C7-O8-C9-F10 -79° | 1.47 |

## OCc1nc(OCC/C=C/c2ncno2)ncc1N[C@H]1C[C@@H]1Cl

| conformer | shape | energy above the lowest (kcal/mol) |
| --- | --- | --- |
| 1 | H24-O1-C2-C3 -1°; O1-C2-C3-N4 1°; N4-C5-O6-C7 -179°; C5-O6-C7-C8 -178°; O6-C7-C8-C9 66°; hydrogen bond O1-H···N4 1.99 Å | 0.00 |
| 2 | H24-O1-C2-C3 0°; O1-C2-C3-N4 0°; N4-C5-O6-C7 -178°; C5-O6-C7-C8 -82°; O6-C7-C8-C9 178°; hydrogen bond O1-H···N4 1.99 Å | 0.25 |
| 3 | H24-O1-C2-C3 70°; O1-C2-C3-N4 -125°; N4-C5-O6-C7 180°; C5-O6-C7-C8 -180°; O6-C7-C8-C9 -176°; hydrogen bond N19-H···O1 2.14 Å | 0.49 |
| 4 | H24-O1-C2-C3 -70°; O1-C2-C3-N4 124°; N4-C5-O6-C7 179°; C5-O6-C7-C8 81°; O6-C7-C8-C9 -179°; hydrogen bond N19-H···O1 2.14 Å | 1.35 |
| 5 | H24-O1-C2-C3 178°; O1-C2-C3-N4 -131°; N4-C5-O6-C7 -169°; C5-O6-C7-C8 66°; O6-C7-C8-C9 39°; hydrogen bond N19-H···O1 2.06 Å | 1.55 |

## CCO/C=C/Cc1ccccc1

| conformer | shape | energy above the lowest (kcal/mol) |
| --- | --- | --- |
| 1 | C1-C2-O3-C4 -180°; C2-O3-C4-C5 1°; C4-C5-C6-C7 121°; C5-C6-C7-C8 -78° | 0.00 |
| 2 | C1-C2-O3-C4 -80°; C2-O3-C4-C5 -1°; C4-C5-C6-C7 -117°; C5-C6-C7-C8 -129° | 1.03 |
| 3 | C1-C2-O3-C4 -80°; C2-O3-C4-C5 0°; C4-C5-C6-C7 118°; C5-C6-C7-C8 -54° | 1.22 |
| 4 | C1-C2-O3-C4 -180°; C2-O3-C4-C5 -172°; C4-C5-C6-C7 -1°; C5-C6-C7-C8 -87° | 1.89 |
| 5 | C1-C2-O3-C4 179°; C2-O3-C4-C5 176°; C4-C5-C6-C7 119°; C5-C6-C7-C8 -60° | 2.03 |

## CCO/C=C\Cc1ccccc1

| conformer | shape | energy above the lowest (kcal/mol) |
| --- | --- | --- |
| 1 | C1-C2-O3-C4 -179°; C2-O3-C4-C5 -170°; C4-C5-C6-C7 -102°; C5-C6-C7-C8 62° | 0.00 |
| 2 | C1-C2-O3-C4 -75°; C2-O3-C4-C5 158°; C4-C5-C6-C7 102°; C5-C6-C7-C8 -65° | 0.19 |
| 3 | C1-C2-O3-C4 -175°; C2-O3-C4-C5 -171°; C4-C5-C6-C7 110°; C5-C6-C7-C8 100° | 0.22 |
| 4 | C1-C2-O3-C4 -76°; C2-O3-C4-C5 160°; C4-C5-C6-C7 -112°; C5-C6-C7-C8 63° | 0.23 |

## C[C@H]1CCC[C@H](C2CC2)C1

| conformer | shape | energy above the lowest (kcal/mol) |
| --- | --- | --- |
| 1 | C5-C6-C7-C8 153°; C1 on C2 equatorial; C7 on C6 axial | 0.00 |
| 2 | C5-C6-C7-C8 -123°; C1 on C2 equatorial; C7 on C6 axial | 3.07 |
| 3 | C5-C6-C7-C8 19°; C1 on C2 equatorial; C7 on C6 axial | 3.34 |
| 4 | C5-C6-C7-C8 84° | 4.91 |